## Conformers, computed (gas phase, atoms numbered as in the SMILES, hydrogens last, ±0.4 kJ/mol)

### CC(=O)c1cc(O)c2ccncc2c1C(N)=O

conformer: shape, relative energy (kJ/mol)
- 1: C1-C2-C4-C5 -157°; C5-C6-O7-H22 0°; C13-C14-C15-N16 -96°; C14-C15-N16-H26 7°, 0.0
- 2: C1-C2-C4-C5 -42°; C5-C6-O7-H22 0°; C13-C14-C15-N16 -109°; C14-C15-N16-H26 -173°; hydrogen bond N16-H···O3 2.22 Å, 5.2
- 3: C1-C2-C4-C5 67°; C5-C6-O7-H22 1°; C13-C14-C15-N16 56°; C14-C15-N16-H26 170°, 5.3
- 4: C1-C2-C4-C5 60°; C5-C6-O7-H22 -179°; C13-C14-C15-N16 122°; C14-C15-N16-H26 172°; hydrogen bond N16-H···O3 2.08 Å, 7.6
- 5: C1-C2-C4-C5 -167°; C5-C6-O7-H22 -176°; C13-C14-C15-N16 80°; C14-C15-N16-H26 -175°, 11.2

### CC(=O)c1cc(OC(=O)c2cncc3c([N+](=O)[O-])cnnc23)on1

- 1: C1-C2-C4-C5 -179°; C5-C6-O7-C8 4°; C6-O7-C8-O9 6°; O7-C8-C10-C11 -131°; C14-C15-N16-O17 -31°, 0.0
- 2: C1-C2-C4-C5 -178°; C5-C6-O7-C8 1°; C6-O7-C8-O9 6°; O7-C8-C10-C11 -131°; C14-C15-N16-O17 -152°, 0.0
- 3: C1-C2-C4-C5 180°; C5-C6-O7-C8 -3°; C6-O7-C8-O9 4°; O7-C8-C10-C11 -132°; C14-C15-N16-O17 -152°, 0.0
- 4: C1-C2-C4-C5 -179°; C5-C6-O7-C8 5°; C6-O7-C8-O9 -2°; O7-C8-C10-C11 -40°; C14-C15-N16-O17 152°, 3.1

### CC(=O)c1cc(OC(=O)c2nc3cc4c(nc3s2)CCC4)[nH]n1

- 1: C1-C2-C4-C5 -180°; C5-C6-O7-C8 179°; C6-O7-C8-O9 1°; O7-C8-C10-N11 0°; hydrogen bond N22-H···O9 2.08 Å, 0.0
- 2: C1-C2-C4-C5 -180°; C5-C6-O7-C8 -180°; C6-O7-C8-O9 0°; O7-C8-C10-N11 -179°; hydrogen bond N22-H···O9 2.07 Å, 3.0

### CC(=O)c1cc(OC(F)(F)F)ccc1C(=O)N/C=N/O

- 1: C1-C2-C4-C5 -42°; C5-C6-O7-C8 1°; C6-O7-C8-F9 -61°; C13-C14-C15-O16 30°; C14-C15-N17-C18 178°; hydrogen bond N17-H···O3 1.82 Å, 0.0
- 2: C1-C2-C4-C5 42°; C5-C6-O7-C8 -179°; C6-O7-C8-F9 -61°; C13-C14-C15-O16 -29°; C14-C15-N17-C18 -179°; hydrogen bond N17-H···O3 1.82 Å, 0.2
- 3: C1-C2-C4-C5 41°; C5-C6-O7-C8 -2°; C6-O7-C8-F9 -59°; C13-C14-C15-O16 -118°; C14-C15-N17-C18 -179°, 2.7
- 4: C1-C2-C4-C5 -14°; C5-C6-O7-C8 5°; C6-O7-C8-F9 -63°; C13-C14-C15-O16 -63°; C14-C15-N17-C18 177°, 4.6

### CC(=O)c1cc(OCCOc2cnno2)nc(C)n1

- 1: C1-C2-C4-C5 179°; C5-C6-O7-C8 -179°; C6-O7-C8-C9 -179°; O7-C8-C9-O10 -70°; C8-C9-O10-C11 178°, 0.0
- 2: C1-C2-C4-C5 180°; C5-C6-O7-C8 179°; C6-O7-C8-C9 -178°; O7-C8-C9-O10 66°; C8-C9-O10-C11 77°, 0.3
- 3: C1-C2-C4-C5 -179°; C5-C6-O7-C8 179°; C6-O7-C8-C9 80°; O7-C8-C9-O10 67°; C8-C9-O10-C11 -175°, 0.8
- 4: C1-C2-C4-C5 180°; C5-C6-O7-C8 177°; C6-O7-C8-C9 82°; O7-C8-C9-O10 176°; C8-C9-O10-C11 178°, 2.8

### CC(=O)c1cc(OCF)cc(S)c1Cl

- 1: C1-C2-C4-C5 -140°; C5-C6-O7-C8 -14°; C6-O7-C8-F9 77°; C10-C11-S12-H22 1°, 0.0
- 2: C1-C2-C4-C5 -136°; C5-C6-O7-C8 -15°; C6-O7-C8-F9 77°; C10-C11-S12-H22 179°, 0.6
- 3: C1-C2-C4-C5 137°; C5-C6-O7-C8 162°; C6-O7-C8-F9 78°; C10-C11-S12-H22 -176°, 1.7
- 4: C1-C2-C4-C5 -137°; C5-C6-O7-C8 163°; C6-O7-C8-F9 77°; C10-C11-S12-H22 179°, 2.4